## Enthalpies of homolysis (computed, isolated molecules, 298.15 K, machine-learned potential, ±0.5 kcal/mol)

### COc1cc(-c2ccccc2)on1

bond	radicals formed	enthalpy of homolysis (kcal/mol)
C-O	methyl radical, [CH3] + [O]c1cc(-c2ccccc2)on1	70.5
C-H	[CH2]Oc1cc(-c2ccccc2)on1 + hydrogen atom, [H]	99.6
C-O	methoxy radical, C[O] + [c]1cc(-c2ccccc2)on1	108.3
C-H	COc1cc(-c2c[c]ccc2)on1 + hydrogen atom, [H]	113.0
C-H	COc1cc(-c2cc[c]cc2)on1 + hydrogen atom, [H]	113.1
C-H	COc1cc(-c2[c]cccc2)on1 + hydrogen atom, [H]	114.2
C-H	COc1[c]c(-c2ccccc2)on1 + hydrogen atom, [H]	121.9
C-C	COc1c[c]on1 + phenyl radical, [c]1ccccc1	126.2

### COc1cc(C(C)(C)C)on1

bond	radicals formed	enthalpy of homolysis (kcal/mol)
C-O	methyl radical, [CH3] + CC(C)(C)c1cc([O])no1	69.9
C-C	COc1cc([C](C)C)on1 + methyl radical, [CH3]	75.5
C-H	[CH2]Oc1cc(C(C)(C)C)on1 + hydrogen atom, [H]	99.5
C-H	[CH2]C(C)(C)c1cc(OC)no1 + hydrogen atom, [H]	103.1
C-O	methoxy radical, C[O] + CC(C)(C)c1c[c]no1	107.8
C-C	COc1c[c]on1 + tert-butyl radical, C[C](C)C	109.1
C-H	COc1[c]c(C(C)(C)C)on1 + hydrogen atom, [H]	121.9

### COc1cc(C(C)=O)no1

bond	radicals formed	enthalpy of homolysis (kcal/mol)
C-O	methyl radical, [CH3] + CC(=O)c1cc([O])on1	57.5
C-C	COc1cc([C]=O)no1 + methyl radical, [CH3]	89.1
C-H	[CH2]C(=O)c1cc(OC)on1 + hydrogen atom, [H]	95.8
C-H	[CH2]Oc1cc(C(C)=O)no1 + hydrogen atom, [H]	100.2
C-C	COc1c[c]no1 + acetyl radical, C[C]=O	101.4
C-O	methoxy radical, C[O] + CC(=O)c1c[c]on1	110.2
C-H	COc1[c]c(C(C)=O)no1 + hydrogen atom, [H]	123.3